Computed reaction thermochemistry (gas phase, 298.15 K, machine-learned potential, ±0.6 kcal/mol):

reaction: type | reaction enthalpy (kcal/mol)
COc1cc(Cl)n[nH]1 + O[N+](=O)[O-] ⇌ COc1[nH]nc(Cl)c1[N+](=O)[O-] + O: nitration of the aromatic ring with nitric acid | -21.3
COc1cc(Cl)n[nH]1 + ClCl ⇌ ClCOc1cc(Cl)n[nH]1 + Cl: chlorination of a saturated carbon | -28.5
COc1cc(Cl)n[nH]1 + ClCl ⇌ COc1[nH]nc(Cl)c1Cl + Cl: chlorination of the aromatic ring | -22.6
CC(=O)OC1CCCO1 + ClCl ⇌ CC(=O)OC1OCCC1Cl + Cl: chlorination of a saturated carbon | -29.0
CC(=O)OC1CCCO1 + ClCl ⇌ CC(=O)OC1CC(Cl)CO1 + Cl: chlorination of a saturated carbon | -28.7
CC(=O)OC1CCCO1 + C ⇌ CC + O=COC1CCCO1: exchange of groups with methane | 10.0
CC(=O)OC1CCCO1 + O ⇌ CC(=O)O + OC1CCCO1: hydrolysis of the C(=O)-O bond | 0.8
CC(O)(O)c1ccncc1 + O[N+](=O)[O-] ⇌ CC(O)(O)c1ccncc1[N+](=O)[O-] + O: nitration of the aromatic ring with nitric acid | -24.8
CC(O)(O)c1ccncc1 ⇌ C=C(O)c1ccncc1 + O: loss of water | 15.4
CC(O)(O)c1ccncc1 + O[N+](=O)[O-] ⇌ CC(O)(O)c1ccnc([N+](=O)[O-])c1 + O: nitration of the aromatic ring with nitric acid | -28.8
CC(O)(O)c1ccncc1 + C ⇌ CC(O)O + Cc1ccncc1: exchange of groups with methane | 5.4
CN(C)CC(=O)c1cccc(N(C)C)c1 + ClCl ⇌ CN(C)CC(=O)c1ccc(Cl)c(N(C)C)c1 + Cl: chlorination of the aromatic ring | -27.7
CN(C)CC(=O)c1cccc(N(C)C)c1 + ClCl ⇌ CN(C)CC(=O)c1cc(Cl)cc(N(C)C)c1 + Cl: chlorination of the aromatic ring | -29.8
CN(C)CC(=O)c1cccc(N(C)C)c1 + [H][H] ⇌ CN(C)CC(O)c1cccc(N(C)C)c1: hydrogenation of the C=O bond | -16.0
CN(C)CC(=O)c1cccc(N(C)C)c1 + C#N ⇌ CN(C)CC(O)(C#N)c1cccc(N(C)C)c1: addition of hydrogen cyanide to the carbonyl group | -11.8